**Weakest bonds (calculated, gas phase, 298.15 K, from a machine-learned potential, ±0.02 eV)**

molecule	weakest bond	bond dissociation enthalpy (eV)
CC(=O)CC(O)COO	O-O	1.910
CC(=O)OCOO	O-O	1.903
O=[N+]([O-])N1CCN(Cl)CC1	N-N	2.066